**Calculated vibrations (gas phase, harmonic)**

**CN(C)c1[nH]c(C(C)(C)C)cc1/C=N\c1nc[nH]n1, C13H20N6**

Harmonic vibrations (cm^-1): 21, 31, 47, 54, 59, 82, 112, 125, 153, 164, 217, 231, 246, 272, 279, 289, 294, 315, 329, 333, 344, 382, 387, 437, 460, 467, 501, 515, 560, 585, 601, 665, 668, 684, 692, 724, 778, 826, 840, 860, 886, 943, 956, 963, 966, 988, 991, 994, 1002, 1049, 1052, 1077, 1092, 1123, 1130, 1142, 1173, 1181, 1214, 1234, 1246, 1264, 1266, 1286, 1321, 1324, 1365, 1394, 1400, 1401, 1429, 1431, 1446, 1469, 1470, 1485, 1486, 1488, 1493, 1494, 1504, 1506, 1508, 1510, 1516, 1521, 1530, 1555, 1581, 1637, 1688, 2940, 2974, 3023, 3026, 3033, 3085, 3091, 3094, 3099, 3110, 3112, 3114, 3116, 3116, 3135, 3154, 3265, 3269, 3674, 3683
Zero-point energy: 866.8 kJ/mol
Entropy at 298.15 K (vibrations below 60 cm^-1 counted as 60): 594.7 J/(mol K)
Rotational constants (GHz): 0.441, 0.307, 0.202

**N[C@@H](C=O)C(=O)NCCO, C5H10N2O3**

Harmonic vibrations (cm^-1): 34, 55, 97, 133, 167, 188, 270, 273, 312, 337, 375, 483, 511, 604, 631, 679, 734, 746, 805, 848, 899, 964, 984, 1009, 1103, 1116, 1142, 1155, 1206, 1260, 1274, 1283, 1320, 1378, 1382, 1395, 1404, 1480, 1490, 1512, 1581, 1654, 1723, 1778, 2998, 3019, 3035, 3052, 3086, 3116, 3494, 3570, 3611, 3665
Zero-point energy: 433.2 kJ/mol
Entropy at 298.15 K (vibrations below 60 cm^-1 counted as 60): 427.1 J/(mol K)
Rotational constants (GHz): 2.471, 0.731, 0.662